Conformers (calculated, gas phase, atoms numbered as in the SMILES, hydrogens last, ±0.4 kJ/mol)

**C[C@@H]([C@H]1C[C@@H](C(N)=O)C1)[C@@H]1NCC[C@H]1[Si](C)(C)C**

conformer,shape,energy above the lowest (kJ/mol)
1,C1-C2-C3-C4 -161°; C4-C5-C6-N7 -140°; C5-C6-N7-H27 -4°; C1-C2-C10-N11 -71°; C13-C14-Si15-C16 58°,0.00
2,C1-C2-C3-C4 -161°; C4-C5-C6-N7 -118°; C5-C6-N7-H27 -2°; C1-C2-C10-N11 -173°; C13-C14-Si15-C16 64°,1.89
3,C1-C2-C3-C4 -66°; C4-C5-C6-N7 -153°; C5-C6-N7-H27 -171°; C1-C2-C10-N11 -76°; C13-C14-Si15-C16 56°,5.30
4,C1-C2-C3-C4 -162°; C4-C5-C6-N7 -138°; C5-C6-N7-H27 -2°; C1-C2-C10-N11 65°; C13-C14-Si15-C16 57°,5.46

**C[C@@H]([C@H]1C[C@@H](C(N)=O)C1)[C@H]1NCC[C@H]1[Si](C)(C)C**

conformer,shape,energy above the lowest (kJ/mol)
1,C1-C2-C3-C4 -168°; C4-C5-C6-N7 -133°; C5-C6-N7-H27 179°; C1-C2-C10-N11 -52°; C13-C14-Si15-C16 -65°,0.00
2,C1-C2-C3-C4 -169°; C4-C5-C6-N7 -142°; C5-C6-N7-H27 -3°; C1-C2-C10-N11 -52°; C13-C14-Si15-C16 -65°,0.05
3,C1-C2-C3-C4 -62°; C4-C5-C6-N7 -121°; C5-C6-N7-H27 3°; C1-C2-C10-N11 55°; C13-C14-Si15-C16 65°,6.15
4,C1-C2-C3-C4 -63°; C4-C5-C6-N7 -149°; C5-C6-N7-H27 -6°; C1-C2-C10-N11 -56°; C13-C14-Si15-C16 -64°,10.87